Proton affinities (calculated, gas phase, 298.15 K, ±0.02 eV)

OCCc1ncsn1

| ion formed | atom | proton affinity (eV) |
| --- | --- | --- |
| OCCc1nsc[nH+]1 | N | 9.422 |
| OCCc1ncs[nH+]1 | N | 9.227 |

OCCc1nn[nH]c1F

| ion formed | atom | proton affinity (eV) |
| --- | --- | --- |
| OCCc1[nH+]n[nH]c1F | N | 9.528 |
| OCCc1n[nH+][nH]c1F | N | 8.828 |

OCCc1nnn[nH]1

| ion formed | atom | proton affinity (eV) |
| --- | --- | --- |
| OCCc1[nH]nn[nH+]1 | N | 9.281 |
| OCCc1n[nH+]n[nH]1 | N | 9.244 |
| OCCc1nn[nH+][nH]1 | N | 8.644 |

OCCc1noc(O)n1

| ion formed | atom | proton affinity (eV) |
| --- | --- | --- |
| OCCc1noc(O)[nH+]1 | N | 9.179 |
| OCCc1nc(O)o[nH+]1 | N | 9.029 |
| OCCc1noc([OH2+])n1 | O | 6.464 |

OCCc1nsc(N=Nc2noc(B(O)O)n2)n1

| ion formed | atom | proton affinity (eV) |
| --- | --- | --- |
| OCCc1nsc(N=Nc2noc(B(O)O)n2)[nH+]1 | N | 9.417 |
| OCCc1nc(N=Nc2noc(B(O)O)n2)s[nH+]1 | N | 9.308 |
| OCCc1nsc(N=Nc2noc(B(O)O)[nH+]2)n1 | N | 8.925 |
| OCCc1nsc(N=Nc2nc(B(O)O)o[nH+]2)n1 | N | 8.347 |
| OCCc1nsc(N=Nc2noc(B(O)[OH2+])n2)n1 | O | 7.506 |

OCCc1nscc1F

| ion formed | atom | proton affinity (eV) |
| --- | --- | --- |
| OCCc1[nH+]scc1F | N | 9.350 |

OCCc1onnc1F

| ion formed | atom | proton affinity (eV) |
| --- | --- | --- |
| OCCc1on[nH+]c1F | N | 8.332 |
| OCCc1o[nH+]nc1F | N | 8.190 |

OCCn1cccn1

| ion formed | atom | proton affinity (eV) |
| --- | --- | --- |
| OCCn1ccc[nH+]1 | N | 9.719 |